**Bond lengths and angles (calculated, isolated molecules, atoms numbered as in the SMILES, hydrogens last)**

N#C[C@H](F)C[C@@H]1CO1

| bond | length (Å) |
| --- | --- |
| N1#C2 | 1.155 |
| C2-C3 | 1.471 |
| C3-F4 | 1.382 |
| C3-C5 | 1.517 |
| C5-C6 | 1.500 |
| C6-C7 | 1.459 |
| C7-O8 | 1.431 |
| O8-C6 | 1.430 |

| angle | value (degrees) |
| --- | --- |
| N1-C2-C3 | 177.9 |
| C2-C3-F4 | 108.6 |
| C2-C3-C5 | 111.5 |
| F4-C3-C5 | 109.5 |
| C3-C5-C6 | 110.3 |
| C5-C6-C7 | 121.0 |
| C5-C6-O8 | 114.5 |
| C7-C6-O8 | 59.4 |
| C6-C7-O8 | 59.3 |
| C7-O8-C6 | 61.3 |

O=S(=O)(N[C@H]1CN[C@H]2CCCC[C@]23CCCCCC[C@H]13)C1CCC1

| bond | length (Å) |
| --- | --- |
| O1=S2 | 1.433 |
| S2=O3 | 1.432 |
| S2-N4 | 1.640 |
| N4-C5 | 1.469 |
| C5-C6 | 1.519 |
| C6-N7 | 1.455 |
| N7-C8 | 1.464 |
| C8-C9 | 1.528 |
| C9-C10 | 1.524 |
| C10-C11 | 1.524 |
| C11-C12 | 1.527 |
| C12-C13 | 1.542 |
| C13-C14 | 1.539 |
| C14-C15 | 1.535 |
| C15-C16 | 1.524 |
| C16-C17 | 1.531 |
| C17-C18 | 1.534 |
| C18-C19 | 1.544 |
| C19-C20 | 1.549 |
| S2-C21 | 1.765 |
| C21-C22 | 1.546 |
| C22-C23 | 1.548 |
| C23-C24 | 1.548 |
| C20-C5 | 1.545 |
| C24-C21 | 1.545 |
| C13-C8 | 1.547 |
| C20-C13 | 1.565 |

| angle | value (degrees) |
| --- | --- |
| O1-S2-O3 | 120.9 |
| O1-S2-N4 | 109.7 |
| O1-S2-C21 | 107.1 |
| O3-S2-N4 | 106.5 |
| O3-S2-C21 | 107.6 |
| N4-S2-C21 | 103.8 |
| S2-N4-C5 | 120.1 |
| N4-C5-C6 | 108.8 |
| N4-C5-C20 | 113.6 |
| C6-C5-C20 | 110.1 |
| C5-C6-N7 | 106.6 |
| C6-N7-C8 | 111.2 |
| N7-C8-C9 | 108.7 |
| N7-C8-C13 | 110.2 |

O=S(=O)(N[C@H]1CN[C@H]2CCCC[C@]23CCCCCC[C@@H]13)C1CCC1

| bond | length (Å) |
| --- | --- |
| O1=S2 | 1.430 |
| S2=O3 | 1.430 |
| S2-N4 | 1.626 |
| N4-C5 | 1.465 |
| C5-C6 | 1.521 |
| C6-N7 | 1.453 |
| N7-C8 | 1.468 |
| C8-C9 | 1.527 |
| C9-C10 | 1.525 |
| C10-C11 | 1.524 |
| C11-C12 | 1.528 |
| C12-C13 | 1.542 |
| C13-C14 | 1.549 |
| C14-C15 | 1.536 |
| C15-C16 | 1.536 |
| C16-C17 | 1.531 |
| C17-C18 | 1.532 |
| C18-C19 | 1.535 |
| C19-C20 | 1.537 |
| S2-C21 | 1.772 |
| C21-C22 | 1.546 |
| C22-C23 | 1.547 |
| C23-C24 | 1.546 |
| C20-C5 | 1.537 |
| C24-C21 | 1.550 |
| C13-C8 | 1.547 |
| C20-C13 | 1.552 |

| angle | value (degrees) |
| --- | --- |
| O1-S2-O3 | 121.2 |
| O1-S2-N4 | 107.5 |
| O1-S2-C21 | 106.7 |
| O3-S2-N4 | 106.0 |
| O3-S2-C21 | 107.9 |
| N4-S2-C21 | 106.8 |
| S2-N4-C5 | 120.5 |
| N4-C5-C6 | 110.9 |
| N4-C5-C20 | 113.5 |
| C6-C5-C20 | 109.4 |
| C5-C6-N7 | 107.7 |
| C6-N7-C8 | 111.6 |
| N7-C8-C9 | 108.6 |
| N7-C8-C13 | 109.4 |